## Conformers (computed, gas phase, atoms numbered as in the SMILES, hydrogens last, from a machine-learned potential, ±0.004 eV)

### c1cnc2c3c(ccc2c1)CCCCC3

conformer	shape	energy above the lowest (eV)
1	differs in other angles	0.000
2	differs in other angles	0.144

### CSCNC(=O)[C@@H](CC1CC1)C(N)=O

conformer	shape	energy above the lowest (eV)
1	C1-S2-C3-N4 -64°; S2-C3-N4-C5 104°; C3-N4-C5-O6 5°; N4-C5-C7-C8 -79°; C5-C7-C8-C9 -169°; hydrogen bond N4-H···O14 2.02 Å	0.000
2	C1-S2-C3-N4 -62°; S2-C3-N4-C5 103°; C3-N4-C5-O6 6°; N4-C5-C7-C8 -79°; C5-C7-C8-C9 -168°; hydrogen bond N4-H···O14 2.03 Å	0.000
3	C1-S2-C3-N4 65°; S2-C3-N4-C5 -106°; C3-N4-C5-O6 -5°; N4-C5-C7-C8 81°; C5-C7-C8-C9 59°; hydrogen bond N13-H···O6 1.90 Å	0.060
4	C1-S2-C3-N4 -64°; S2-C3-N4-C5 111°; C3-N4-C5-O6 5°; N4-C5-C7-C8 -8°; C5-C7-C8-C9 -61°; hydrogen bond N13-H···O6 2.01 Å	0.095
5	C1-S2-C3-N4 -69°; S2-C3-N4-C5 -83°; C3-N4-C5-O6 -8°; N4-C5-C7-C8 122°; C5-C7-C8-C9 -180°; hydrogen bond N13-H···O6 2.09 Å	0.097

### O=CCC(=O)Nc1ccccc1

conformer	shape	energy above the lowest (eV)
1	O1-C2-C3-C4 -6°; C2-C3-C4-O5 -174°; C3-C4-N6-C7 180°; C4-N6-C7-C8 178°; hydrogen bond N6-H···O1 1.90 Å	0.000
2	O1-C2-C3-C4 136°; C2-C3-C4-O5 57°; C3-C4-N6-C7 -180°; C4-N6-C7-C8 -3°	0.081
3	O1-C2-C3-C4 130°; C2-C3-C4-O5 67°; C3-C4-N6-C7 178°; C4-N6-C7-C8 -177°	0.082

### C=C[C@@H](Cl)SC#N

conformer	shape	energy above the lowest (eV)
1	C1-C2-C3-Cl4 132°; C2-C3-S5-C6 65°	0.000
2	C1-C2-C3-Cl4 119°; C2-C3-S5-C6 -55°	0.036
3	C1-C2-C3-Cl4 -12°; C2-C3-S5-C6 -57°	0.037
4	C1-C2-C3-Cl4 122°; C2-C3-S5-C6 177°	0.043
5	C1-C2-C3-Cl4 -9°; C2-C3-S5-C6 164°	0.044

### C=C[C@@H](O/C=C/CO)C(=O)OC

conformer	shape	energy above the lowest (eV)
1	C1-C2-C3-O4 133°; C2-C3-O4-C5 -173°; C3-O4-C5-C6 1°; C5-C6-C7-O8 -115°; C6-C7-O8-H21 51°	0.000
2	C1-C2-C3-O4 -1°; C2-C3-O4-C5 -172°; C3-O4-C5-C6 1°; C5-C6-C7-O8 113°; C6-C7-O8-H21 168°	0.035
3	C1-C2-C3-O4 -1°; C2-C3-O4-C5 -172°; C3-O4-C5-C6 3°; C5-C6-C7-O8 111°; C6-C7-O8-H21 64°	0.040
4	C1-C2-C3-O4 138°; C2-C3-O4-C5 -77°; C3-O4-C5-C6 -1°; C5-C6-C7-O8 -117°; C6-C7-O8-H21 51°	0.068
5	C1-C2-C3-O4 140°; C2-C3-O4-C5 -76°; C3-O4-C5-C6 1°; C5-C6-C7-O8 116°; C6-C7-O8-H21 -52°	0.073

### C=C[C@@H](O/C=C\CO)C(=O)OC

conformer	shape	energy above the lowest (eV)
1	C1-C2-C3-O4 133°; C2-C3-O4-C5 -172°; C3-O4-C5-C6 -133°; C5-C6-C7-O8 99°; C6-C7-O8-H21 -64°; hydrogen bond O8-H···O10 2.05 Å	0.000
2	C1-C2-C3-O4 134°; C2-C3-O4-C5 -55°; C3-O4-C5-C6 144°; C5-C6-C7-O8 -40°; C6-C7-O8-H21 55°	0.104
3	C1-C2-C3-O4 2°; C2-C3-O4-C5 -164°; C3-O4-C5-C6 -131°; C5-C6-C7-O8 118°; C6-C7-O8-H21 65°	0.108
4	C1-C2-C3-O4 132°; C2-C3-O4-C5 -176°; C3-O4-C5-C6 -167°; C5-C6-C7-O8 -117°; C6-C7-O8-H21 57°	0.117